**Geometry, computed (isolated molecules, Å, at the energy minimum)**

21
C5H6N8OS
H -4.4505 -1.6596 -0.9175
C 2.7157 1.0276 1.4976
N 1.5993 0.5724 0.8357
H 3.0990 2.8919 0.5816
N 4.3800 2.2755 2.1123
C -0.2268 0.5921 -0.6838
N 4.3618 1.2012 2.8187
N -2.2238 -0.0359 -1.8753
N -2.3827 -2.0801 -0.7427
S -1.2005 1.2504 -1.9095
O 1.3449 2.3611 -0.5560
C 0.9741 1.2755 -0.1470
H -3.9705 -3.3652 -1.0608
H 1.2171 -0.3214 1.1083
N -0.6471 -0.5708 -0.2565
N 3.3369 2.1866 1.2601
N 3.3284 0.3873 2.4629
H -2.1323 -2.5202 0.1238
H -3.6525 -2.2347 -2.3821
C -1.7779 -0.8897 -0.9678
C -3.6924 -2.3439 -1.3018
SMILES: CNc1nsc(C(=O)Nc2nnn[nH]2)n1

30
C6H12BF3N2O5S
H -4.0126 1.3768 -0.9142
O -2.7259 -0.0982 1.5934
O -3.6041 -0.9872 -0.5611
H 0.6928 -2.0403 -1.7976
C 0.0139 0.3368 0.3912
F -0.2430 2.3992 -0.7885
O 1.4713 -1.5642 0.0528
N 1.6001 0.2065 -1.4964
N -3.1621 1.4113 -0.3724
C 0.5208 -2.2597 -0.7443
H -3.1685 2.1059 0.3586
F -1.0626 2.2963 1.2008
H -1.0766 -0.0343 -1.4604
C -0.0668 1.8549 0.4238
H 4.3053 1.2378 0.9979
H 1.2428 1.1277 -1.7050
O 2.7139 -0.1619 2.1466
C -0.8842 -1.8819 -0.3356
O 3.6020 1.0850 0.3628
S -2.7675 -0.0838 0.1651
F 1.0573 2.3814 0.9269
C 1.4171 -0.1398 -0.0971
H -0.0895 0.0263 1.4330
B 2.6210 0.3007 0.8730
C -1.0890 -0.3628 -0.4213
H 0.7026 -3.3160 -0.5622
H -1.0632 -2.2039 0.6928
H 2.0779 -0.8582 2.3227
H -1.6115 -2.3794 -0.9736
H 2.5883 0.2250 -1.7119
SMILES: N[C@]1(B(O)O)OCC[C@@H](S(N)(=O)=O)[C@@H]1C(F)(F)F

29
C9H17NO2
H -0.0414 1.6407 0.2921
C 1.3590 -0.6975 -1.7698
O 2.2920 0.9645 1.4736
C 1.1201 1.6532 1.9390
C -2.8403 -0.0150 -0.3791
H -0.0818 -2.0485 0.0431
H -0.6882 -1.2633 -2.1845
H -2.8156 -0.1232 -1.4643
H 3.1910 0.2083 -1.0180
H 0.2722 -0.7363 1.9259
C 2.1176 0.2325 -0.8304
H 1.7955 1.2622 -1.0075
H -2.0755 -1.0161 1.3565
H 2.4097 -1.0065 0.9170
N -0.0162 1.1641 1.1884
H -0.4910 0.4069 -1.6902
C -0.1397 -0.6113 -1.5015
H -3.8709 -0.1993 -0.0604
O -2.4809 1.3243 -0.0963
H -2.3508 -2.0340 -0.0401
H 1.2531 2.7242 1.8045
H 1.5769 -0.4372 -2.8058
H -2.0005 1.3409 0.7402
C -1.9513 -1.0653 0.2706
H 1.6959 -1.7290 -1.6262
C -0.4499 -1.0216 -0.0635
H 0.9825 1.4255 2.9974
C 0.3681 -0.2364 0.9569
C 1.8603 -0.1068 0.6325
SMILES: OCC[C@H]1CCC[C@H]2OCN[C@@H]12